Computed positions (Å) and forces (meV/Å, ±9), a distorted molecule. Atoms in the order of the SMILES, hydrogens last

CC(C)CC(=O)O/N=C\Oc1ccccc1

Energy above the relaxed shape: 1277 meV

atom	x (Å)	y (Å)	z (Å)	Fx (meV/Å)	Fy (meV/Å)	Fz (meV/Å)
C1	-1.186	-0.508	-1.716	560	1350	965
C2	-2.224	-1.296	-0.877	1231	-2028	-4913
C3	-3.267	-1.870	-1.907	-381	324	1264
C4	-1.570	-2.431	-0.129	-2355	-1905	-399
C5	-0.593	-1.952	0.824	2497	515	2518
O6	0.620	-2.017	0.831	-1010	-300	-920
O7	-1.231	-1.355	1.880	-943	-94	107
N8	-0.399	-0.947	2.963	771	1216	-1088
C9	0.258	0.105	2.613	-1142	47	-2127
O10	0.089	0.809	1.382	1380	-1353	1742
C11	1.271	1.441	0.925	-428	486	150
C12	2.572	0.896	0.990	-5259	-4196	2145
C13	3.615	1.490	0.505	4723	2393	-1833
C14	3.455	2.751	-0.054	-2064	646	170
C15	2.174	3.366	-0.105	1784	-526	3
C16	1.071	2.693	0.376	-1558	679	250
H17	-0.450	-0.030	-1.005	-608	-340	-812
H18	-0.579	-1.098	-2.430	-633	12	401
H19	-1.687	0.334	-2.266	443	-842	424
H20	-2.738	-0.673	-0.287	-1605	2393	2534
H21	-4.006	-2.471	-1.317	259	550	-755
H22	-3.764	-1.048	-2.490	392	-830	705
H23	-2.773	-2.537	-2.598	138	-170	-254
H24	-2.408	-3.065	0.391	1642	1196	-663
H25	-1.095	-3.088	-0.860	158	50	190
H26	0.973	0.547	3.253	504	231	796
H27	2.567	-0.143	1.349	414	428	26
H28	4.652	1.070	0.523	-1223	142	88
H29	4.259	3.305	-0.427	1206	571	-474
H30	2.126	4.377	-0.471	-245	93	-169
H31	0.045	3.168	0.389	1350	-739	-70